A relaxed molecule: computed positions (bohr); atoms in the order of the SMILES, hydrogens last

O=P(O)(O)c1ccc(S)cc1

Double bond: O1=P2
Aromatic bonds: C5:C6, C5:C11, C6:C7, C7:C8, C8:C10, C10:C11

Positions:
O1 -3.540 1.165 -4.751
P2 -2.683 -0.980 -3.244
O3 -1.290 -3.109 -4.866
O4 -4.766 -2.608 -1.840
C5 -0.625 -0.198 -0.709
C6 0.570 -2.058 0.732
C7 2.162 -1.387 2.697
C8 2.579 1.161 3.250
S9 4.616 1.874 5.780
C10 1.394 3.022 1.812
C11 -0.197 2.342 -0.160
H12 -0.547 -2.385 -6.358
H13 -6.112 -3.130 -2.944
H14 0.260 -4.034 0.312
H15 3.088 -2.835 3.806
H16 4.493 4.384 5.542
H17 1.714 4.997 2.224
H18 -1.116 3.776 -1.289